## Conformers (computed, gas phase, atoms numbered as in the SMILES, hydrogens last, ±0.004 eV)

### C[S@@](=O)[C@H]1CC[C@@H]1[Si](C)(C)C

{"conformer": "1", "shape": "C1-S2-C4-C5 -173°; C6-C7-Si8-C9 -52°", "energy_above_the_lowest_ev": 0.000}
{"conformer": "2", "shape": "C1-S2-C4-C5 70°; C6-C7-Si8-C9 175°", "energy_above_the_lowest_ev": 0.024}
{"conformer": "3", "shape": "C1-S2-C4-C5 -50°; C6-C7-Si8-C9 -170°", "energy_above_the_lowest_ev": 0.100}

### C[S@@](=O)[C@H]1CC[C@H]1[Si](C)(C)C

{"conformer": "1", "shape": "C1-S2-C4-C5 -175°; C6-C7-Si8-C9 173°", "energy_above_the_lowest_ev": 0.000}
{"conformer": "2", "shape": "C1-S2-C4-C5 80°; C6-C7-Si8-C9 52°", "energy_above_the_lowest_ev": 0.028}
{"conformer": "3", "shape": "C1-S2-C4-C5 67°; C6-C7-Si8-C9 49°", "energy_above_the_lowest_ev": 0.045}

### CC(C)c1cccc2nnccc12

{"conformer": "1", "shape": "C1-C2-C4-C5 -23°", "energy_above_the_lowest_ev": 0.000}
{"conformer": "2", "shape": "C1-C2-C4-C5 116°", "energy_above_the_lowest_ev": 0.075}

### N[C@@](O)(COc1ccccc1)C(=O)O

{"conformer": "1", "shape": "H15-N1-C2-O3 39°; N1-C2-O3-H17 -140°; N1-C2-C4-O5 56°; C2-C4-O5-C6 178°; C4-O5-C6-C7 -178°; hydrogen bond O3-H···O13 2.09 Å; hydrogen bond O14-H···N1 2.05 Å", "energy_above_the_lowest_ev": 0.000}
{"conformer": "2", "shape": "H15-N1-C2-O3 -80°; N1-C2-O3-H17 -146°; N1-C2-C4-O5 -54°; C2-C4-O5-C6 -178°; C4-O5-C6-C7 179°; hydrogen bond O3-H···O13 2.16 Å; hydrogen bond O14-H···N1 1.99 Å", "energy_above_the_lowest_ev": 0.000}
{"conformer": "3", "shape": "H15-N1-C2-O3 36°; N1-C2-O3-H17 -141°; N1-C2-C4-O5 -48°; C2-C4-O5-C6 -106°; C4-O5-C6-C7 28°; hydrogen bond O3-H···O13 2.11 Å; hydrogen bond O14-H···N1 2.00 Å", "energy_above_the_lowest_ev": 0.042}
{"conformer": "4", "shape": "H15-N1-C2-O3 -72°; N1-C2-O3-H17 -146°; N1-C2-C4-O5 175°; C2-C4-O5-C6 177°; C4-O5-C6-C7 1°; hydrogen bond O3-H···O13 2.12 Å; hydrogen bond O14-H···N1 2.08 Å", "energy_above_the_lowest_ev": 0.063}

### C#C[C@@]12C[C@@](Cl)(CN)CSC[C@@H]1[C@](F)(C(N)=O)C[C@H]2OC(F)(F)F

{"conformer": "1", "shape": "C4-C5-C7-N8 -179°; C5-C7-N8-H30 71°; C12-C13-C15-N16 112°; C13-C15-N16-H37 6°; C18-C19-O20-C21 -102°", "energy_above_the_lowest_ev": 0.000}
{"conformer": "2", "shape": "C4-C5-C7-N8 -50°; C5-C7-N8-H30 -52°; C12-C13-C15-N16 110°; C13-C15-N16-H37 8°; C18-C19-O20-C21 -101°", "energy_above_the_lowest_ev": 0.002}
{"conformer": "3", "shape": "C4-C5-C7-N8 -54°; C5-C7-N8-H30 -73°; C12-C13-C15-N16 114°; C13-C15-N16-H37 176°; C18-C19-O20-C21 -102°", "energy_above_the_lowest_ev": 0.010}
{"conformer": "4", "shape": "C4-C5-C7-N8 -178°; C5-C7-N8-H30 -171°; C12-C13-C15-N16 89°; C13-C15-N16-H37 176°; C18-C19-O20-C21 -105°", "energy_above_the_lowest_ev": 0.058}

### C#C[C@@]12C[C@@](Cl)(CN)CSC[C@H]1[C@](F)(C(N)=O)C[C@@H]2OC(F)(F)F

{"conformer": "1", "shape": "C4-C5-C7-N8 -54°; C5-C7-N8-H30 -71°; C12-C13-C15-N16 116°; C13-C15-N16-H37 6°; C18-C19-O20-C21 101°", "energy_above_the_lowest_ev": 0.000}
{"conformer": "2", "shape": "C4-C5-C7-N8 -179°; C5-C7-N8-H30 -171°; C12-C13-C15-N16 117°; C13-C15-N16-H37 4°; C18-C19-O20-C21 102°", "energy_above_the_lowest_ev": 0.006}
{"conformer": "3", "shape": "C4-C5-C7-N8 -56°; C5-C7-N8-H30 68°; C12-C13-C15-N16 116°; C13-C15-N16-H37 178°; C18-C19-O20-C21 101°", "energy_above_the_lowest_ev": 0.012}
{"conformer": "4", "shape": "C4-C5-C7-N8 -177°; C5-C7-N8-H30 51°; C12-C13-C15-N16 125°; C13-C15-N16-H37 179°; C18-C19-O20-C21 137°", "energy_above_the_lowest_ev": 0.076}
{"conformer": "5", "shape": "C4-C5-C7-N8 -175°; C5-C7-N8-H30 53°; C12-C13-C15-N16 119°; C13-C15-N16-H37 4°; C18-C19-O20-C21 103°", "energy_above_the_lowest_ev": 0.106}